# Dissociation curves (calculated, isolated molecules, molecules kept rigid in the shapes that they have in contact, zero with the same shapes far apart, ±0.1 kcal/mol)

## COC(=S)CBr and Cc1ccccc1, S···C

distance (Å): interaction energy (kcal/mol)
- 3.61: -3.3
- 3.81: -5.5
- 4.01: -6.1
- 4.21: -5.8
- 4.41: -5.1
- 4.71: -4.0
- 5.01: -3.1
- 5.51: -1.9
- 6.01: -1.2
- 7.01: -0.5
- 8.01: -0.3
- 10.01: -0.1

## Oc1ccc[nH]1 and CCl, H···Cl

- 1.97: -2.5
- 2.17: -5.1
- 2.37: -5.7
- 2.57: -5.4
- 2.77: -4.7
- 3.07: -3.7
- 3.37: -2.7
- 3.87: -1.7
- 4.37: -1.1
- 5.37: -0.5
- 6.37: -0.2
- 8.37: -0.1

## O=C(S)CCl and c1ccccc1, S···C

- 3.45: -3.0
- 3.65: -5.0
- 3.85: -5.5
- 4.05: -5.2
- 4.25: -4.6
- 4.55: -3.7
- 4.85: -2.8
- 5.35: -1.8
- 5.85: -1.1
- 6.85: -0.5
- 7.85: -0.2
- 9.85: -0.1

## O=C(O)N[SiH3] and Fc1ccccc1, H···C

- 2.00: -2.5
- 2.20: -4.4
- 2.40: -4.8
- 2.60: -4.6
- 2.80: -4.0
- 3.10: -3.2
- 3.40: -2.4
- 3.90: -1.5
- 4.40: -0.9
- 5.40: -0.3
- 6.40: -0.1
- 8.40: 0.0